## Computed bond dissociation enthalpies of CS(=O)(=O)C1CCN(C#N)C(=O)C1 (gas phase, 298.15 K, ±0.02 eV)

| bond | radicals formed | bond dissociation enthalpy (eV) |
| --- | --- | --- |
| C-S | C[S](=O)=O + N#CN1CC[CH]CC1=O | 2.999 |
| C-S | [CH3] + N#CN1CCC([S](=O)=O)CC1=O | 3.146 |
| C-H | CS(=O)(=O)C1[CH]C(=O)N(C#N)CC1 + [H] | 4.056 |
| C-H | CS(=O)(=O)C1C[CH]N(C#N)C(=O)C1 + [H] | 4.126 |
| C-H | CS(=O)(=O)[C]1CCN(C#N)C(=O)C1 + [H] | 4.227 |
| C-H | CS(=O)(=O)C1[CH]CN(C#N)C(=O)C1 + [H] | 4.321 |
| C-H | [CH2]S(=O)(=O)C1CCN(C#N)C(=O)C1 + [H] | 4.536 |
| C-N | CS(=O)(=O)C1CC[N]C(=O)C1 + [C]#N | 4.970 |